**Bonds broken and formed, computed (gas phase, 298.15 K, bond dissociation enthalpies in kcal/mol, machine-learned potential, ±0.5 kcal/mol)**

CP(C)C(C)(O)O + F → CF + CPC(C)(O)O: ΔH 19.8 kcal/mol
  broken: C-P in CP(C)C(C)(O)O 75.3, F-H in F 136.3
  formed: C-F in CF 110.3, P-H in CPC(C)(O)O 81.5